## Bond strengths, computed (gas phase, 298.15 K, ±2 kJ/mol)

### CC(=O)C(NC(=O)c1ccccc1)C(C)C

bond	radicals formed	bond dissociation enthalpy (kJ/mol)
C-H	CC(=O)C(NC(=O)c1cc[c]cc1)C(C)C + hydrogen atom, [H]	472.0
C-H	CC(=O)C(NC(=O)c1c[c]ccc1)C(C)C + hydrogen atom, [H]	471.7
C-H	CC(=O)C(NC(=O)c1[c]cccc1)C(C)C + hydrogen atom, [H]	465.5
N-H	CC(=O)C([N]C(=O)c1ccccc1)C(C)C + hydrogen atom, [H]	452.3
C-C	CC(=O)C(N[C]=O)C(C)C + phenyl radical, [c]1ccccc1	427.2
C-H	[CH2]C(C)C(NC(=O)c1ccccc1)C(C)=O + hydrogen atom, [H]	426.6
C-N	CC(=O)C([NH])C(C)C + O=[C]c1ccccc1	411.3
C-H	[CH2]C(=O)C(NC(=O)c1ccccc1)C(C)C + hydrogen atom, [H]	402.4
C-H	C[C](C)C(NC(=O)c1ccccc1)C(C)=O + hydrogen atom, [H]	401.6
C-N	CC(=O)[CH]C(C)C + [NH]C(=O)c1ccccc1	371.8
C-C	C[CH]C(NC(=O)c1ccccc1)C(C)=O + methyl radical, [CH3]	371.5
C-C	methyl radical, [CH3] + CC(C)C([C]=O)NC(=O)c1ccccc1	362.7
C-H	CC(=O)[C](NC(=O)c1ccccc1)C(C)C + hydrogen atom, [H]	353.7
C-C	acetyl radical, C[C]=O + CC(C)[CH]NC(=O)c1ccccc1	329.3
C-C	CC(=O)[CH]NC(=O)c1ccccc1 + isopropyl radical, C[CH]C	292.7

### O=C(O)C1COCC1CO

bond	radicals formed	bond dissociation enthalpy (kJ/mol)
O-H	[O]C(=O)C1COCC1CO + hydrogen atom, [H]	459.4
C-O	O=[C]C1COCC1CO + hydroxyl radical, [OH]	458.6
O-H	[O]CC1COCC1C(=O)O + hydrogen atom, [H]	444.0
C-H	O=C(O)C1COC[C]1CO + hydrogen atom, [H]	405.0
C-O	[CH2]C1COCC1C(=O)O + hydroxyl radical, [OH]	400.9
C-H	O=C(O)C1CO[CH]C1CO + hydrogen atom, [H]	394.7
C-H	O=C(O)C1[CH]OCC1CO + hydrogen atom, [H]	394.6
C-H	O=C(O)C1COCC1[CH]O + hydrogen atom, [H]	392.7
C-C	O=[C]O + OCC1[CH]COC1	381.4
C-H	O=C(O)[C]1COCC1CO + hydrogen atom, [H]	374.6
C-C	O=C(O)C1[CH]COC1 + [CH2]O	364.0

### C#CC=C=CCS

bond	radicals formed	bond dissociation enthalpy (kJ/mol)
C-H	[C]#CC=C=CCS + hydrogen atom, [H]	542.5
C-C	[C]#C + [CH]=C=CCS	474.7
S-H	C#CC=C=CC[S] + hydrogen atom, [H]	363.3
C-H	C#CC=C=C[CH]S + hydrogen atom, [H]	350.7
C-H	C#CC=C=[C]CS + hydrogen atom, [H]	349.5
C-H	C#C[C]=C=CCS + hydrogen atom, [H]	340.9
C-C	[CH]=C=CC#C + [CH2]S	282.3
C-S	C#CC=C=C[CH2] + sulfanyl radical, [SH]	257.0